Tautomers, computed (isolated molecules, 298.15 K, ±1.9 kJ/mol)

| tautomer A | tautomer B | ΔH (A to B) (kJ/mol) | ΔG (A to B) (kJ/mol) |
| --- | --- | --- | --- |
| CC=C1C=CC(C(C)=O)O1 | CCc1ccc(C(C)=O)o1 | -68 | -67 |
| CC=c1ccc(=C(C)O)o1 | CCc1ccc(C(C)=O)o1 | -77 | -78 |
| C=C(O)C1C=CC(=CC)O1 | CCc1ccc(C(C)=O)o1 | -117 | -118 |
| C=C(O)c1ccc(CC)o1 | CCc1ccc(C(C)=O)o1 | -52 | -54 |
| CN(C)c1ccc(C(=N)O)o1 | CN(C)c1ccc(C(N)=O)o1 | -48 | -50 |
| CN(C)C1=CCC(=N)O1 | CN(C)c1ccc(N)o1 | 2 | 1 |
| COC(=O)C1C=CC(=C(C)C)O1 | COC(=O)c1ccc(C(C)C)o1 | -68 | -66 |
| COC(O)=c1ccc(=C(C)C)o1 | COC(=O)c1ccc(C(C)C)o1 | -145 | -141 |
| COC1=CCC(=O)O1 | COc1ccc(O)o1 | 64 | 59 |
| C=C1C=CC(C(=O)O)O1 | Cc1ccc(C(=O)O)o1 | -76 | -78 |
| C=c1ccc(=C(O)O)o1 | Cc1ccc(C(=O)O)o1 | -151 | -148 |
| CC1=CCC(=N)O1 | Cc1ccc(N)o1 | -7 | -9 |
| CC1=CCC(=O)O1 | Cc1ccc(O)o1 | 52 | 50 |
| CC1=CCC(=S)O1 | Cc1ccc(S)o1 | -15 | -17 |
| N#CC1=CCC(=S)O1 | N#Cc1ccc(S)o1 | -30 | -32 |
| N=C(O)c1ccc(C(=O)O)o1 | NC(=O)c1ccc(C(=O)O)o1 | -51 | -54 |
| N=C(O)c1ccc(C(=N)O)o1 | NC(=O)c1ccc(C(N)=O)o1 | -96 | -103 |
| N=C(O)c1ccc(C(N)=O)o1 | NC(=O)c1ccc(C(N)=O)o1 | -47 | -50 |